Computed positions (Å), relaxed molecules. Atoms in the order of the SMILES, hydrogens last

{"atoms": ["C", "S", "O", "C", "C", "C", "C", "C", "C", "C", "C", "S", "C", "C", "H", "H", "H", "H", "H", "H", "H", "H", "H", "H", "H", "H", "H", "H", "H", "H"],
 "positions": [[1.52, 2.1, 1.87], [2.6, 1.97, 0.44], [3.81, 1.23, 0.91], [1.65, 0.79, -0.56], [1.48, -0.57, 0.09], [0.81, -1.53, -0.89], [-0.53, -1.0, -1.41], [-1.59, -1.0, -0.33], [-1.63, -1.68, 0.85], [-2.83, -1.49, 1.59], [-3.7, -0.65, 0.95], [-3.05, -0.1, -0.54], [-0.33, 0.4, -2.02], [0.32, 1.36, -1.03], [1.41, 1.12, 2.33], [2.02, 2.77, 2.55], [0.56, 2.51, 1.58], [2.31, 0.68, -1.43], [2.45, -0.95, 0.41], [0.86, -0.47, 0.98], [1.47, -1.67, -1.75], [0.68, -2.51, -0.43], [-0.88, -1.66, -2.2], [-0.82, -2.31, 1.19], [-3.03, -1.95, 2.54], [-4.67, -0.33, 1.27], [-1.28, 0.8, -2.37], [0.31, 0.29, -2.9], [-0.35, 1.5, -0.18], [0.46, 2.34, -1.5]]}

Bonds of each atom but hydrogen, with their lengths:
C1: S2 1.80, H15 1.09, H16 1.08, H17 1.08
S2: C1 1.80, O3 1.49, C4 1.82
O3: S2 1.49
C4: S2 1.82, C5 1.52, C14 1.52, H18 1.10
C5: C4 1.52, C6 1.53, H19 1.09, H20 1.09
C6: C5 1.53, C7 1.53, H21 1.09, H22 1.09
C7: C6 1.53, C8 1.51, C13 1.54, H23 1.09
C8: C7 1.51, C9 1.36, S12 1.73
C9: C8 1.36, C10 1.42, H24 1.08
C10: C9 1.42, C11 1.37, H25 1.07
C11: C10 1.37, S12 1.72, H26 1.07
S12: C8 1.73, C11 1.72
C13: C7 1.54, C14 1.52, H27 1.09, H28 1.09
C14: C4 1.52, C13 1.52, H29 1.09, H30 1.10

Double bond: S2=O3
Aromatic bonds: C8:C9, C8:S12, C9:C10, C10:C11, C11:S12

C7 [C@@H]: H23, C8, C13 clockwise seen from C6

SMILES: C[S@@](=O)[C@H]1CC[C@@H](c2cccs2)CC1

{"atoms": ["C", "C", "C", "C", "C", "O", "O", "N", "C", "C", "C", "C", "C", "C", "F", "C", "C", "H", "H", "H", "H", "H", "H", "H", "H", "H", "H", "H", "H", "H", "H"],
 "positions": [[1.25, 3.64, -0.37], [1.44, 2.32, -0.34], [1.05, 1.4, -1.47], [2.25, 0.68, -2.07], [2.95, -0.25, -1.12], [2.51, -0.65, -0.07], [4.15, -0.63, -1.59], [0.04, 0.43, -1.08], [-1.24, 0.92, -0.85], [-2.19, 0.4, -0.06], [-2.09, -0.79, 0.79], [-1.28, -1.89, 0.47], [-1.21, -3.0, 1.3], [-1.95, -3.0, 2.46], [-1.88, -4.07, 3.28], [-2.78, -1.95, 2.81], [-2.85, -0.86, 1.96], [0.82, 4.12, -1.24], [1.52, 4.27, 0.46], [1.86, 1.85, 0.54], [0.62, 2.01, -2.26], [1.93, 0.08, -2.92], [2.99, 1.4, -2.44], [4.51, -1.25, -0.94], [0.38, -0.19, -0.36], [-1.47, 1.82, -1.41], [-3.13, 0.94, -0.02], [-0.74, -1.9, -0.47], [-0.59, -3.85, 1.06], [-3.36, -2.0, 3.72], [-3.49, -0.02, 2.22]]}

Bonds of each atom but hydrogen, with their lengths:
C1: C2 1.33, H18 1.08, H19 1.08
C2: C1 1.33, C3 1.51, H20 1.08
C3: C2 1.51, C4 1.52, N8 1.45, H21 1.09
C4: C3 1.52, C5 1.50, H22 1.09, H23 1.10
C5: C4 1.50, O6 1.21, O7 1.34
O6: C5 1.21
O7: C5 1.34, H24 0.97
N8: C3 1.45, C9 1.39, H25 1.01
C9: N8 1.39, C10 1.34, H26 1.08
C10: C9 1.34, C11 1.47, H27 1.08
C11: C10 1.47, C12 1.40, C17 1.40
C12: C11 1.40, C13 1.39, H28 1.08
C13: C12 1.39, C14 1.38, H29 1.08
C14: C13 1.38, F15 1.35, C16 1.38
F15: C14 1.35
C16: C14 1.38, C17 1.38, H30 1.08
C17: C11 1.40, C16 1.38, H31 1.09

Double bonds: C1=C2, C5=O6, C9=C10
Aromatic bonds: C11:C12, C11:C17, C12:C13, C13:C14, C14:C16, C16:C17

C3 [C@@H]: H21, C4, N8 clockwise seen from C2
C9=C10 Z: N8 and C11 on the same side

SMILES: C=C[C@@H](CC(=O)O)N/C=C\c1ccc(F)cc1

{"atoms": ["C", "C", "C", "C", "C", "C", "C", "S", "C", "O", "O", "C", "H", "H", "H", "H", "H", "H", "H", "H", "H", "H", "H", "H", "H", "H", "H", "H"],
 "positions": [[2.25, -0.42, -1.87], [1.74, -0.43, -0.43], [2.47, 0.64, 0.38], [1.98, -1.8, 0.2], [0.28, -0.12, -0.42], [-0.83, -0.77, -0.01], [-1.75, 0.36, -0.38], [-2.52, 1.23, 0.97], [-3.65, 0.04, 1.62], [-3.28, 2.32, 0.42], [-1.53, 1.49, 1.97], [-0.47, 1.12, -0.87], [3.32, -0.62, -1.89], [1.75, -1.18, -2.47], [2.08, 0.55, -2.34], [2.11, 0.66, 1.41], [2.3, 1.63, -0.05], [3.54, 0.45, 0.38], [1.62, -1.83, 1.23], [1.46, -2.58, -0.37], [3.04, -2.03, 0.2], [-1.01, -1.73, 0.44], [-2.53, 0.19, -1.13], [-3.1, -0.83, 1.96], [-4.37, -0.22, 0.85], [-4.15, 0.53, 2.45], [-0.25, 2.03, -0.33], [-0.47, 1.31, -1.94]]}

Bonds of each atom but hydrogen, with their lengths:
C1: C2 1.53, H13 1.09, H14 1.09, H15 1.09
C2: C1 1.53, C3 1.53, C4 1.53, C5 1.49
C3: C2 1.53, H16 1.09, H17 1.09, H18 1.09
C4: C2 1.53, H19 1.09, H20 1.10, H21 1.08
C5: C2 1.49, C6 1.35, C12 1.52
C6: C5 1.35, C7 1.50, H22 1.08
C7: C6 1.50, S8 1.78, C12 1.57, H23 1.10
S8: C7 1.78, C9 1.77, O10 1.44, O11 1.43
C9: S8 1.77, H24 1.08, H25 1.09, H26 1.09
O10: S8 1.44
O11: S8 1.43
C12: C5 1.52, C7 1.57, H27 1.08, H28 1.09

Double bonds: C5=C6, S8=O10, S8=O11

C7 [C@@H]: H23, S8, C12 clockwise seen from C6

SMILES: CC(C)(C)C1=C[C@@H](S(C)(=O)=O)C1

{"atoms": ["O", "C", "C", "C", "C", "C", "O", "O", "N", "O", "H", "H", "H", "H", "H", "H", "H"],
 "positions": [[0.79, -0.13, -2.12], [-0.39, 0.0, -1.96], [-1.14, -0.43, -0.72], [-0.21, -0.86, 0.41], [0.25, 0.3, 1.29], [0.88, 1.39, 0.48], [0.26, 2.24, -0.11], [2.22, 1.31, 0.45], [-1.02, -1.74, 1.31], [-0.55, -2.83, 1.46], [-1.03, 0.44, -2.75], [-1.8, 0.37, -0.42], [-1.77, -1.27, -1.02], [0.63, -1.43, 0.03], [-0.62, 0.72, 1.8], [0.96, -0.07, 2.03], [2.53, 1.99, -0.15]]}

Bonds of each atom but hydrogen, with their lengths:
O1: C2 1.20
C2: O1 1.20, C3 1.51, H11 1.11
C3: C2 1.51, C4 1.53, H12 1.08, H13 1.09
C4: C3 1.53, C5 1.53, N9 1.50, H14 1.08
C5: C4 1.53, C6 1.50, H15 1.09, H16 1.09
C6: C5 1.50, O7 1.21, O8 1.34
O7: C6 1.21
O8: C6 1.34, H17 0.96
N9: C4 1.50, O10 1.20
O10: N9 1.20

Double bonds: O1=C2, C6=O7, N9=O10

C4 [C@@H]: H14, C5, N9 clockwise seen from C3

SMILES: O=CC[C@@H](CC(=O)O)N=O

{"atoms": ["C", "C", "C", "C", "F", "C", "C", "C", "C", "C", "F", "C", "C", "H", "H", "H", "H", "H", "H", "H", "H", "H", "H"],
 "positions": [[0.57, 3.31, -1.42], [0.45, 2.15, -1.72], [0.25, 0.75, -2.06], [-1.16, 0.27, -1.72], [-1.26, -1.04, -2.16], [-1.5, 0.33, -0.24], [-0.51, -0.39, 0.64], [0.46, 0.32, 1.35], [1.39, -0.33, 2.15], [1.34, -1.71, 2.23], [2.23, -2.35, 3.01], [0.39, -2.45, 1.55], [-0.53, -1.78, 0.75], [0.7, 4.34, -1.17], [0.97, 0.13, -1.53], [0.41, 0.6, -3.13], [-1.89, 0.85, -2.28], [-2.5, -0.11, -0.12], [-1.56, 1.38, 0.05], [0.49, 1.4, 1.27], [2.14, 0.21, 2.7], [0.39, -3.53, 1.64], [-1.27, -2.35, 0.21]]}

Bonds of each atom but hydrogen, with their lengths:
C1: C2 1.20, H14 1.07
C2: C1 1.20, C3 1.45
C3: C2 1.45, C4 1.53, H15 1.09, H16 1.09
C4: C3 1.53, F5 1.39, C6 1.52, H17 1.09
F5: C4 1.39
C6: C4 1.52, C7 1.51, H18 1.10, H19 1.09
C7: C6 1.51, C8 1.40, C13 1.39
C8: C7 1.40, C9 1.39, H20 1.08
C9: C8 1.39, C10 1.38, H21 1.08
C10: C9 1.38, F11 1.35, C12 1.38
F11: C10 1.35
C12: C10 1.38, C13 1.39, H22 1.08
C13: C7 1.39, C12 1.39, H23 1.08

Triple bond: C1#C2
Aromatic bonds: C7:C8, C7:C13, C8:C9, C9:C10, C10:C12, C12:C13

C4 [C@@H]: H17, F5, C6 clockwise seen from C3

SMILES: C#CC[C@@H](F)Cc1ccc(F)cc1

{"atoms": ["C", "N", "C", "C", "C", "N", "C", "C", "N", "H", "H", "H", "H", "H", "H", "H"],
 "positions": [[-1.24, 0.44, -1.89], [-0.22, -0.46, -1.36], [0.21, -0.28, -0.18], [-0.21, 0.84, 0.76], [-1.23, 0.36, 1.69], [-2.04, -0.06, 2.41], [1.2, -1.27, 0.37], [2.43, -0.62, 0.81], [3.38, -0.05, 1.17], [-1.57, 0.06, -2.85], [-2.1, 0.52, -1.23], [-0.82, 1.44, -2.05], [0.65, 1.18, 1.34], [-0.61, 1.69, 0.21], [0.76, -1.79, 1.22], [1.42, -2.0, -0.41]]}

Bonds of each atom but hydrogen, with their lengths:
C1: N2 1.46, H10 1.08, H11 1.09, H12 1.10
N2: C1 1.46, C3 1.27
C3: N2 1.27, C4 1.52, C7 1.50
C4: C3 1.52, C5 1.46, H13 1.09, H14 1.09
C5: C4 1.46, N6 1.16
N6: C5 1.16
C7: C3 1.50, C8 1.46, H15 1.09, H16 1.09
C8: C7 1.46, N9 1.16
N9: C8 1.16

Double bond: N2=C3
Triple bonds: C5#N6, C8#N9

SMILES: CN=C(CC#N)CC#N